## Tautomeric equilibria (calculated, gas phase, 298.15 K, machine-learned potential, ±0.6 kcal/mol)

tautomer A: tautomer B, ΔH (A to B) (kcal/mol), ΔG (A to B) (kcal/mol), B at equilibrium (%)
- CC(C)(C)c1cccc(C(O)=CF)c1: CC(C)(C)c1cccc(C(=O)CF)c1, -8.3, -8.7, >99